# Deprotonation enthalpies (computed, gas phase, 298.15 K, ±2 kJ/mol)

## O=C(C=COc1ccccc1)CS

ion formed: atom; deprotonation enthalpy (kJ/mol)
O=C(C=COc1ccccc1)C[S-]: S; 1430
O=C(C=COc1ccccc1)[CH-]S: C; 1457

## O=C(C=CS)Cc1ccco1

O=C(C=C[S-])Cc1ccco1: S; 1376

## O=C(C=C[N+](=O)[O-])CCc1ccccc1

O=C(C=C[N+](=O)[O-])[CH-]Cc1ccccc1: C; 1411

## O=C(C=Cc1ccc(Cl)cc1)CC1CO1

O=C(C=Cc1ccc(Cl)cc1)[CH-]C1CO1: C; 1452

## O=C(C=Cc1ccc(F)cc1)CF

O=C(C=Cc1ccc(F)cc1)[CH-]F: C; 1479